Computed electron affinities of radicals (gas phase, 298.15 K, from a machine-learned potential, ±0.6 kcal/mol)

| radical | anion | electron affinity (kcal/mol) |
| --- | --- | --- |
| [O]NC1CCCNC(O)CC1 | [O-]NC1CCCNC(O)CC1 | 19.7 |
| ONC1CCC[N]C(O)CC1 | ONC1CCC[N-]C(O)CC1 | 33.5 |
| [O]C1CCC(NO)CCCN1 | [O-]C1CCC(NO)CCCN1 | 50.4 |
| COCCC(=O)C=C([O])NC(C)=O | COCCC(=O)C=C([O-])NC(C)=O | 75.2 |
| COCCC(=O)C=C(O)[N]C(C)=O | COCCC(=O)C=C(O)[N-]C(C)=O | 77.2 |
| O=CN(C[CH]C(=O)O)CC(F)F | O=CN(C[CH-]C(=O)O)CC(F)F | 61.3 |
| [O]C(=O)CCN(C=O)CC(F)F | O=CN(CCC(=O)[O-])CC(F)F | 89.6 |
| [CH2]C(=O)NCC(=O)OCC(C)(C)C | [CH2-]C(=O)NCC(=O)OCC(C)(C)C | 37.3 |
| CC(=O)[N]CC(=O)OCC(C)(C)C | CC(=O)[N-]CC(=O)OCC(C)(C)C | 69.9 |
| CC(=O)N[CH]C(=O)OCC(C)(C)C | CC(=O)N[CH-]C(=O)OCC(C)(C)C | 39.6 |